## Calculated geometry (isolated molecules, Å, at the energy minimum)

### N#Cc1ccc(C/C=C/c2ccco2)cc1, C14H11NO

Rotational constants (GHz): 1.178, 0.222, 0.200

27
C14H11NO
C -2.76 3.21 -2.12
C 0.87 -2.25 0.14
H -3.72 3.67 -2.24
C -2.40 2.15 -1.23
H 1.54 1.49 -1.91
C -1.07 1.90 -1.44
O -0.59 2.74 -2.40
H 1.89 0.29 2.12
C 0.83 -1.44 2.80
C -0.17 0.95 -0.84
H -3.03 1.63 -0.53
N -0.89 -4.14 4.22
H -0.61 0.31 -0.09
C 0.24 -2.65 2.43
C 1.12 0.83 -1.16
C 2.08 -0.16 -0.55
H 2.92 0.39 -0.11
H 2.51 -0.77 -1.34
C 1.44 -0.65 1.83
C -1.63 3.52 -2.80
C -0.38 -3.47 3.42
H -1.40 4.25 -3.56
C 0.26 -3.06 1.10
H 0.88 -2.57 -0.89
H -0.20 -3.99 0.82
C 1.46 -1.04 0.50
H 0.82 -1.13 3.84

### N#Cc1ccc(C/C=C\c2ccco2)cc1, C14H11NO

Rotational constants (GHz): 1.259, 0.241, 0.217

27
C14H11NO
H 4.73 -0.14 0.39
C -0.28 1.45 0.74
H -2.92 1.51 1.42
C -4.31 -2.47 -0.38
C 4.07 0.28 -1.72
H -0.01 -0.90 -0.58
C 0.79 0.90 1.65
H -0.74 2.31 1.23
C -1.35 0.43 0.45
C 3.96 0.15 -0.30
H -1.75 -2.59 -1.07
H 2.44 0.89 -3.12
H 0.50 0.79 2.69
N -5.12 -3.27 -0.61
C -3.31 -1.49 -0.09
C -3.64 -0.33 0.61
C 2.03 0.50 1.32
C -2.66 0.61 0.88
O 1.98 0.80 -1.11
C 2.84 0.67 -2.15
C -1.99 -1.69 -0.53
H -4.66 -0.18 0.95
H 0.16 1.79 -0.19
C -1.03 -0.74 -0.25
H 4.93 0.11 -2.34
H 2.66 0.12 2.11
C 2.68 0.48 0.02

### NC(=O)/C=C/CCc1ccccc1, C11H13NO

Rotational constants (GHz): 1.178, 0.490, 0.403

26
C11H13NO
C 1.21 0.83 1.93
N -0.62 0.20 -3.82
C -0.03 -1.81 -0.87
H -0.66 -1.97 1.76
H -2.12 2.43 0.83
H 1.01 -0.29 -1.87
H -0.20 3.87 1.44
H -0.94 -2.40 -0.88
C -1.06 0.60 1.19
C 0.14 0.01 1.59
C 1.10 2.21 1.88
H -1.89 -0.02 0.92
H 1.85 -1.49 0.08
H -1.32 0.43 -4.50
H 0.96 -1.78 2.42
C 0.91 -2.01 0.27
H 1.93 2.84 2.16
C 0.30 -1.49 1.59
H 2.15 0.38 2.25
C -0.91 -0.75 -2.89
H 1.13 -3.07 0.39
C -0.10 2.80 1.48
C -1.18 1.99 1.14
C 0.13 -0.92 -1.84
H 0.15 0.83 -3.70
O -1.93 -1.41 -2.94